Computed electron affinities of radicals (gas phase, 298.15 K, machine-learned potential, ±0.5 kcal/mol)

radical	anion	electron affinity (kcal/mol)
CC(=O)c1ccc(C[NH])cc1	CC(=O)c1ccc(C[NH-])cc1	30.1
[CH2]C(=O)c1ccc(N(C)C)cc1	[CH2-]C(=O)c1ccc(N(C)C)cc1	44.2
[CH2]C(=O)c1ccc(C2CC2)cc1	[CH2-]C(=O)c1ccc(C2CC2)cc1	46.6
[CH2]C(=O)c1ccc(C(C)C)cc1	[CH2-]C(=O)c1ccc(C(C)C)cc1	46.9
[CH2]C(=O)c1ccc(CN)cc1	[CH2-]C(=O)c1ccc(CN)cc1	48.8
[CH2]C(=O)c1ccc(C=[N+]=[N-])cc1	[CH2-]C(=O)c1ccc(C=[N+]=[N-])cc1	49.1
[CH2]C(=O)c1ccc(S)cc1	[CH2-]C(=O)c1ccc(S)cc1	50.5
[CH2]C(=O)c1ccc(ON=O)cc1	[CH2-]C(=O)c1ccc(ON=O)cc1	52.4
[CH2]C(=O)c1ccc(C=O)cc1	[CH2-]C(=O)c1ccc(C=O)cc1	56.0
[CH2]C(=O)c1ccc(S(C)(=O)=O)cc1	[CH2-]C(=O)c1ccc(S(C)(=O)=O)cc1	58.4
[CH2]S(=O)(=O)c1ccc(C(C)=O)cc1	[CH2-]S(=O)(=O)c1ccc(C(C)=O)cc1	60.9
CC(=O)c1ccc([S])cc1	CC(=O)c1ccc([S-])cc1	65.2